Torsional energies of NCN1C=CNC=C1 (computed, gas phase, the rest relaxed at each angle, atoms numbered as in the SMILES, hydrogens last, ±0.1 kcal/mol):

{"n1_c2_n3_c4_angle_degrees": 0, "torsional_energy_kcal_per_mol": 6.3}
{"n1_c2_n3_c4_angle_degrees": 60, "torsional_energy_kcal_per_mol": 0.1}
{"n1_c2_n3_c4_angle_degrees": 120, "torsional_energy_kcal_per_mol": 2.6}
{"n1_c2_n3_c4_angle_degrees": 180, "torsional_energy_kcal_per_mol": 2.1}
{"n1_c2_n3_c4_angle_degrees": 240, "torsional_energy_kcal_per_mol": 2.6}
{"n1_c2_n3_c4_angle_degrees": 300, "torsional_energy_kcal_per_mol": 0.1}